Calculated geometry (isolated molecules, Å, at the energy minimum)

**O=C(O)C[N@]1C[C@H]1c1cccs1, C8H9NO2S**

Rotational constants (GHz): 1.656, 0.473, 0.439

21
C8H9NO2S
H 1.707 0.970 0.960
H -1.389 3.382 -2.424
C 2.589 -0.602 1.469
C -1.300 1.247 -2.942
C -1.187 -0.752 1.448
H -1.954 -0.015 1.641
C -0.472 -0.721 0.142
O 2.620 0.636 0.963
O 3.573 -1.275 1.587
S -0.849 1.953 -0.526
H -1.022 -0.936 -2.665
C -1.029 0.049 -2.224
H -1.522 1.284 -3.997
H -0.122 -1.677 -0.231
C -1.240 2.353 -2.146
H 1.187 -1.014 3.003
C -0.771 0.275 -0.901
H -1.317 -1.716 1.924
H 1.114 -2.131 1.636
N 0.170 -0.230 1.366
C 1.214 -1.078 1.914

**O=C(O)C[N@]1C[C@@H]1c1cccs1, C8H9NO2S**

Rotational constants (GHz): 1.300, 0.644, 0.512

21
C8H9NO2S
H -2.032 0.713 -1.844
O -2.565 -1.483 0.096
C 3.117 -0.377 -0.204
H -0.227 2.492 -0.523
H 4.093 -0.368 -0.659
N -1.545 0.910 0.164
O -1.562 -2.057 -1.808
H 0.492 -1.756 1.327
C 2.456 -1.433 0.355
H -0.364 0.237 -1.505
C -0.821 2.164 0.323
C -0.352 0.958 1.048
C -1.383 0.230 -1.113
C 0.893 0.259 0.670
C -1.827 -1.220 -0.994
H -1.343 2.943 0.857
H -0.623 0.871 2.092
H -2.643 -0.643 0.581
H 2.860 -2.432 0.398
C 1.180 -1.067 0.859
S 2.195 1.060 -0.119

**O=C(O)N1C[C@H]1[C@H]1CO1, C5H7NO3**

Rotational constants (GHz): 4.004, 0.951, 0.808

16
C5H7NO3
C 0.163 -0.524 1.643
O -2.619 -0.327 -0.508
H 3.227 0.132 -1.168
O 3.024 -0.348 1.051
C -0.276 -0.377 0.226
N 0.858 0.377 0.744
H -0.056 -1.201 -0.442
H -1.664 1.277 0.511
H 0.684 -1.430 1.920
C 2.143 0.056 0.338
C -1.468 0.428 -0.135
O 2.301 0.317 -0.975
H -2.518 1.316 -1.858
C -1.960 0.458 -1.509
H -0.402 -0.039 2.426
H -1.438 -0.115 -2.265

**O=C(O)N1C[C@H]1c1ccc([N+](=O)[O-])cc1, C9H8N2O4**

Rotational constants (GHz): 2.062, 0.237, 0.232

23
C9H8N2O4
C -1.674 0.398 -2.163
O 1.397 1.331 3.256
C 0.239 -0.003 -0.220
H 2.491 -1.900 1.693
H -0.098 1.099 -3.424
H -3.106 -0.316 -0.748
C 1.491 -1.614 1.399
H 1.855 1.636 4.047
O 2.191 -0.626 4.039
O -2.325 1.062 -4.272
C -1.098 -0.295 0.045
O -3.846 0.307 -2.927
C 0.601 0.504 -1.467
N 0.865 -0.552 2.155
C 1.292 -0.256 0.795
H 1.636 0.742 -1.671
N -2.693 0.605 -3.199
H 2.186 0.348 0.697
C -2.066 -0.098 -0.929
C -0.355 0.709 -2.452
H 0.827 -2.413 1.101
H -1.374 -0.664 1.022
C 1.564 -0.003 3.223